## Computed geometry and vibrations (isolated molecules, Å, at the energy minimum)

### C=CC[C@H]1N[C@H]1C(=O)O, C6H9NO2

18
C=CC[C@H]1N[C@H]1C(=O)O
H 0.339 -0.023 3.164
H 0.201 -1.665 -1.595
C -1.575 0.409 -0.839
C 0.989 -0.207 1.427
C -2.109 1.198 0.092
O 1.385 0.932 1.381
H -0.078 0.688 -2.339
H -2.192 -0.349 -1.311
C -0.141 0.478 -1.268
H 2.347 0.061 -0.628
C 1.102 -1.198 0.333
H 1.070 -2.231 0.644
C 0.570 -0.829 -1.013
N 2.007 -0.886 -0.782
H -3.145 1.105 0.382
H -1.517 1.960 0.583
H 0.363 1.287 -0.742
O 0.385 -0.730 2.508

Vibrational wavenumbers, cm⁻¹: 48, 74, 92, 183, 205, 265, 402, 407, 444, 467, 604, 628, 662, 770, 822, 840, 923, 941, 944, 958, 1018, 1029, 1058, 1109, 1160, 1167, 1211, 1236, 1275, 1302, 1319, 1332, 1343, 1441, 1461, 1469, 1493, 1694, 1800, 3038, 3108, 3139, 3144, 3150, 3200, 3236, 3466, 3774
Zero-point energy: 388 kJ/mol
Entropy at 298.15 K (vibrations below 60 cm^-1 counted as 60): 393.2 J/(mol K)
Rotational constants (GHz): 2.034, 1.500, 1.071

### C=CC[C@H]1N[C@@H]1C(=O)O, C6H9NO2

18
C=CC[C@H]1N[C@@H]1C(=O)O
H -1.342 1.007 -3.237
H 1.473 1.037 -2.025
O -1.024 -1.222 3.295
H 0.269 1.002 -4.140
C 0.161 -0.142 1.583
H -1.364 1.067 -0.820
H 0.024 1.915 -0.128
H -0.175 -1.143 -0.331
C -0.261 1.012 -3.199
C -0.280 1.034 -0.697
N 1.389 -0.133 0.780
H 1.781 -1.070 0.822
O 0.285 -2.486 1.981
H -1.189 -2.093 3.676
C 0.106 -0.186 0.095
H -0.080 0.773 2.102
C -0.162 -1.407 2.281
C 0.389 1.036 -2.037

Vibrational wavenumbers, cm⁻¹: 54, 68, 99, 141, 184, 280, 306, 410, 462, 475, 603, 653, 657, 780, 820, 884, 911, 939, 941, 976, 1027, 1038, 1055, 1101, 1160, 1162, 1199, 1227, 1288, 1298, 1308, 1316, 1332, 1421, 1458, 1477, 1489, 1695, 1804, 3039, 3089, 3142, 3150, 3161, 3200, 3236, 3487, 3770
Zero-point energy: 387 kJ/mol
Entropy at 298.15 K (vibrations below 60 cm^-1 counted as 60): 398.5 J/(mol K)
Rotational constants (GHz): 4.581, 0.708, 0.691

### C=CC[C@H]1N[C@H]1C(F)(F)F, C6H8F3N

18
C=CC[C@H]1N[C@H]1C(F)(F)F
C -0.862 0.463 0.629
F 0.104 1.221 -2.113
H 1.081 1.282 3.407
F 1.131 -0.243 -3.308
C 0.256 -0.999 -1.283
H -1.760 0.335 1.236
H 1.209 1.130 0.988
C 0.281 0.893 1.497
H -0.686 0.743 3.363
H -1.457 -2.099 -1.429
C 0.867 0.134 -2.050
C -0.558 -0.847 -0.055
H -0.460 -1.684 0.628
C 0.224 0.975 2.825
H -1.079 1.218 -0.124
N -1.196 -1.125 -1.346
H 0.866 -1.890 -1.367
F 2.037 0.493 -1.498

Vibrational wavenumbers, cm⁻¹: 36, 59, 81, 174, 186, 248, 301, 370, 438, 458, 483, 534, 608, 635, 697, 806, 838, 926, 937, 941, 957, 962, 1026, 1048, 1102, 1128, 1173, 1189, 1204, 1222, 1269, 1289, 1314, 1332, 1340, 1445, 1462, 1496, 1515, 1696, 3057, 3119, 3137, 3143, 3158, 3167, 3237, 3538
Zero-point energy: 362 kJ/mol
Entropy at 298.15 K (vibrations below 60 cm^-1 counted as 60): 410.1 J/(mol K)
Rotational constants (GHz): 2.261, 0.879, 0.743

### C=CC[C@H]1N[C@@H]1C(F)(F)F, C6H8F3N

18
C=CC[C@H]1N[C@@H]1C(F)(F)F
H -3.322 -1.445 -0.052
H -2.789 -3.041 -0.816
F 2.206 0.634 2.073
H 2.148 -0.616 0.031
C -1.041 -0.028 -0.656
H -1.858 0.476 -0.136
C 0.210 0.040 0.177
H 0.153 -0.418 1.156
H 0.950 1.961 -0.668
N 1.474 -0.133 -0.554
C -2.568 -2.009 -0.586
F 1.231 2.554 1.916
C 1.153 1.166 0.037
H -0.853 0.507 -1.590
C 1.919 1.636 1.230
C -1.417 -1.447 -0.951
H -0.677 -2.032 -1.486
F 3.082 2.196 0.877

Vibrational wavenumbers, cm⁻¹: 46, 63, 95, 137, 159, 267, 280, 370, 410, 422, 493, 549, 584, 671, 680, 805, 857, 909, 939, 941, 963, 1024, 1031, 1052, 1108, 1146, 1163, 1199, 1214, 1227, 1283, 1297, 1307, 1311, 1327, 1402, 1459, 1478, 1511, 1696, 3038, 3089, 3143, 3160, 3161, 3179, 3238, 3515
Zero-point energy: 361 kJ/mol
Entropy at 298.15 K (vibrations below 60 cm^-1 counted as 60): 413.2 J/(mol K)
Rotational constants (GHz): 3.396, 0.590, 0.573

### C=CC[C@H]1N[C@H]1C1CCC1, C9H15N

25
C=CC[C@H]1N[C@H]1C1CCC1
C -1.490 -0.563 2.244
C -0.607 -0.373 0.987
C 0.661 -0.608 -1.881
C 2.618 0.728 -2.697
H 3.413 1.439 -2.526
C -1.251 0.165 -0.248
H 0.660 -1.012 -2.896
H -0.903 0.864 -2.284
H -1.861 1.048 -0.077
H -0.501 0.552 3.954
H 1.915 0.793 -0.732
H -0.046 1.603 1.729
N -1.780 -0.822 -1.208
H -1.904 -1.551 2.432
H 0.780 -1.452 -1.201
H -2.297 0.171 2.256
H -2.645 -0.488 -1.614
H -0.084 -1.302 0.764
C -0.296 -0.087 3.098
C -0.665 0.052 -1.606
C 1.793 0.359 -1.719
H 0.316 -0.928 3.421
H 2.521 0.320 -3.695
H 1.364 0.526 1.673
C 0.288 0.569 1.828

Vibrational wavenumbers, cm⁻¹: 45, 56, 78, 127, 149, 190, 270, 334, 370, 441, 457, 530, 625, 651, 775, 782, 820, 891, 913, 925, 936, 937, 947, 953, 966, 993, 1010, 1023, 1063, 1074, 1111, 1121, 1165, 1204, 1206, 1229, 1256, 1257, 1258, 1273, 1279, 1287, 1289, 1309, 1327, 1337, 1432, 1460, 1482, 1489, 1491, 1496, 1520, 1694, 3046, 3050, 3053, 3068, 3081, 3094, 3109, 3113, 3119, 3131, 3133, 3140, 3149, 3234, 3525
Zero-point energy: 588 kJ/mol
Entropy at 298.15 K (vibrations below 60 cm^-1 counted as 60): 423.1 J/(mol K)
Rotational constants (GHz): 2.175, 0.787, 0.618